Computed electron affinities of radicals (isolated molecules, 298.15 K, ±0.02 eV):

radical,anion,electron affinity (eV)
C#CCCNC([CH2])=O,C#CCCNC([CH2-])=O,1.658
O=C(C[N+](=O)[O-])[C](O)CCO,O=C(C[N+](=O)[O-])[C-](O)CCO,2.068
CCC=CC(=O)O[O],CCC=CC(=O)O[O-],2.360
C#CCC[N]C(C)=O,C#CCC[N-]C(C)=O,2.855
N#CCC(=O)C=CC[S],N#CCC(=O)C=CC[S-],2.890
[C]#CCC=CCC#C,[C-]#CCC=CCC#C,3.020
N#C[CH]C(=O)C=CCS,N#C[CH-]C(=O)C=CCS,3.102
[O]C(CCO)C(=O)C[N+](=O)[O-],O=C(C[N+](=O)[O-])C([O-])CCO,3.263
[C]#CCCNC(C)=O,[C-]#CCCNC(C)=O,3.374